**Electron affinities of radicals (calculated, isolated molecules, 298.15 K, ±2 kJ/mol)**

{"radical": "[C]#CCC(=O)NCF", "anion": "[C-]#CCC(=O)NCF", "electron_affinity_kj_per_mol": 351}
{"radical": "C#CCC(=O)[N]CF", "anion": "C#CCC(=O)[N-]CF", "electron_affinity_kj_per_mol": 315}
{"radical": "O=C[C]1CC(=O)N(C(=O)O)C1", "anion": "O=C[C-]1CC(=O)N(C(=O)O)C1", "electron_affinity_kj_per_mol": 246}
{"radical": "O=CC1[CH]C(=O)N(C(=O)O)C1", "anion": "O=CC1[CH-]C(=O)N(C(=O)O)C1", "electron_affinity_kj_per_mol": 295}
{"radical": "[O]C(=O)N1CC(C=O)CC1=O", "anion": "O=CC1CC(=O)N(C(=O)[O-])C1", "electron_affinity_kj_per_mol": 391}
{"radical": "CC([S])=Cc1nn[nH]n1", "anion": "CC([S-])=Cc1nn[nH]n1", "electron_affinity_kj_per_mol": 247}
{"radical": "CC(S)=CC1=N[N]N=N1", "anion": "CC(S)=Cc1nn[n-]n1", "electron_affinity_kj_per_mol": 363}
{"radical": "CC(=N[O])c1cnncn1", "anion": "CC(=N[O-])c1cnncn1", "electron_affinity_kj_per_mol": 261}
{"radical": "[O]B(O)NCC1CC1", "anion": "[O-]B(O)NCC1CC1", "electron_affinity_kj_per_mol": 284}
{"radical": "OB(O)[N]CC1CC1", "anion": "OB(O)[N-]CC1CC1", "electron_affinity_kj_per_mol": 204}
{"radical": "CC(C)c1cccc(S(=O)(=O)[N]CC(C)(C)C)c1", "anion": "CC(C)c1cccc(S(=O)(=O)[N-]CC(C)(C)C)c1", "electron_affinity_kj_per_mol": 304}
{"radical": "NCC(=O)COS([O])(=O)=O", "anion": "NCC(=O)COS(=O)(=O)[O-]", "electron_affinity_kj_per_mol": 459}
{"radical": "C[CH]C(=O)ON=CC(=O)OC", "anion": "C[CH-]C(=O)ON=CC(=O)OC", "electron_affinity_kj_per_mol": 201}
{"radical": "COC(=O)[CH]OC(=O)OCc1ccc(C#N)cc1", "anion": "COC(=O)[CH-]OC(=O)OCc1ccc(C#N)cc1", "electron_affinity_kj_per_mol": 218}
{"radical": "C[Si](C)(C)C1(C=O)[N]OCC1NCCCc1c[nH]cc1F", "anion": "C[Si](C)(C)C1(C=O)[N-]OCC1NCCCc1c[nH]cc1F", "electron_affinity_kj_per_mol": 104}
{"radical": "C[Si](C)(C)C1(C=O)NOCC1NCCCC1=C[N]C=C1F", "anion": "C[Si](C)(C)C1(C=O)NOCC1NCCCc1c[n-]cc1F", "electron_affinity_kj_per_mol": 290}